Effects of one substituent (computed, gas phase, 298.15 K, ±0.6 kcal/mol)

**Bond dissociation enthalpy**

| substituent | molecule | product | bond dissociation enthalpy (kcal/mol) |
| --- | --- | --- | --- |
| methyl | CCc1cccc(P(C)C)c1 | CCc1c[c]cc(P(C)C)c1 + [H] | 112.0 |
| H | Cc1cccc(P(C)C)c1 | Cc1c[c]cc(P(C)C)c1 + [H] | 112.0 |
| cyclobutyl | CP(C)c1cccc(CC2CCC2)c1 | CP(C)c1c[c]cc(CC2CCC2)c1 + [H] | 112.1 |
| 2-oxopropyl | CC(=O)CCc1cccc(P(C)C)c1 | CC(=O)CCc1c[c]cc(P(C)C)c1 + [H] | 112.1 |
| vinyl | C=CCc1cccc(P(C)C)c1 | C=CCc1c[c]cc(P(C)C)c1 + [H] | 112.2 |
| carbamoyl | CP(C)c1cccc(CC(N)=O)c1 | CP(C)c1c[c]cc(CC(N)=O)c1 + [H] | 112.4 |
| methylsulfinyl | CP(C)c1cccc(CS(C)=O)c1 | CP(C)c1c[c]cc(CS(C)=O)c1 + [H] | 112.5 |
| 2-furyl | CP(C)c1cccc(Cc2ccco2)c1 | CP(C)c1c[c]cc(Cc2ccco2)c1 + [H] | 112.5 |

| substituent | molecule | product | bond dissociation enthalpy (kcal/mol) |
| --- | --- | --- | --- |
| bromo | O=C1CC(Br)CCN1CO | O=C1CC(Br)[CH]CN1CO + [H] | 97.0 |
| aminomethyl | NCC1CCN(CO)C(=O)C1 | NCC1[CH]CN(CO)C(=O)C1 + [H] | 98.4 |
| chloro | O=C1CC(Cl)CCN1CO | O=C1CC(Cl)[CH]CN1CO + [H] | 99.0 |
| tert-butyl | CC(C)(C)C1CCN(CO)C(=O)C1 | CC(C)(C)C1[CH]CN(CO)C(=O)C1 + [H] | 99.2 |
| H | O=C1CCCCN1CO | O=C1CC[CH]CN1CO + [H] | 99.5 |
| phenyl | O=C1CC(c2ccccc2)CCN1CO | O=C1CC(c2ccccc2)[CH]CN1CO + [H] | 99.6 |
| isopropyl | CC(C)C1CCN(CO)C(=O)C1 | CC(C)C1[CH]CN(CO)C(=O)C1 + [H] | 99.7 |
| ethyl | CCC1CCN(CO)C(=O)C1 | CCC1[CH]CN(CO)C(=O)C1 + [H] | 99.7 |
| methyl | CC1CCN(CO)C(=O)C1 | CC1[CH]CN(CO)C(=O)C1 + [H] | 99.9 |
| dimethylamino | CN(C)C1CCN(CO)C(=O)C1 | CN(C)C1[CH]CN(CO)C(=O)C1 + [H] | 99.9 |
| hydroxymethyl | O=C1CC(CO)CCN1CO | O=C1CC(CO)[CH]CN1CO + [H] | 100.0 |
| vinyl | C=CC1CCN(CO)C(=O)C1 | C=CC1[CH]CN(CO)C(=O)C1 + [H] | 100.0 |
| benzyl | O=C1CC(Cc2ccccc2)CCN1CO | O=C1CC(Cc2ccccc2)[CH]CN1CO + [H] | 100.0 |
| mercapto | O=C1CC(S)CCN1CO | O=C1CC(S)[CH]CN1CO + [H] | 100.1 |
| cyclopropyl | O=C1CC(C2CC2)CCN1CO | O=C1CC(C2CC2)[CH]CN1CO + [H] | 100.2 |
| carboxy | O=C(O)C1CCN(CO)C(=O)C1 | O=C(O)C1[CH]CN(CO)C(=O)C1 + [H] | 100.2 |
| formyl | O=CC1CCN(CO)C(=O)C1 | O=CC1[CH]CN(CO)C(=O)C1 + [H] | 100.2 |
| acetyl | CC(=O)C1CCN(CO)C(=O)C1 | CC(=O)C1[CH]CN(CO)C(=O)C1 + [H] | 100.3 |
| nitro | O=C1CC([N+](=O)[O-])CCN1CO | O=C1CC([N+](=O)[O-])[CH]CN1CO + [H] | 100.4 |
| methylthio | CSC1CCN(CO)C(=O)C1 | CSC1[CH]CN(CO)C(=O)C1 + [H] | 100.6 |
| carbamoyl | NC(=O)C1CCN(CO)C(=O)C1 | NC(=O)C1[CH]CN(CO)C(=O)C1 + [H] | 100.6 |
| ethynyl | C#CC1CCN(CO)C(=O)C1 | C#CC1[CH]CN(CO)C(=O)C1 + [H] | 100.6 |
| methoxycarbonyl | COC(=O)C1CCN(CO)C(=O)C1 | COC(=O)C1[CH]CN(CO)C(=O)C1 + [H] | 100.7 |
| acetoxy | CC(=O)OC1CCN(CO)C(=O)C1 | CC(=O)OC1[CH]CN(CO)C(=O)C1 + [H] | 100.8 |
| amino | NC1CCN(CO)C(=O)C1 | NC1[CH]CN(CO)C(=O)C1 + [H] | 100.9 |
| fluoro | O=C1CC(F)CCN1CO | O=C1CC(F)[CH]CN1CO + [H] | 101.0 |
| trifluoromethyl | O=C1CC(C(F)(F)F)CCN1CO | O=C1CC(C(F)(F)F)[CH]CN1CO + [H] | 101.0 |
| acetamido | CC(=O)NC1CCN(CO)C(=O)C1 | CC(=O)NC1[CH]CN(CO)C(=O)C1 + [H] | 101.2 |
| methylsulfonyl | CS(=O)(=O)C1CCN(CO)C(=O)C1 | CS(=O)(=O)C1[CH]CN(CO)C(=O)C1 + [H] | 101.2 |
| cyano | N#CC1CCN(CO)C(=O)C1 | N#CC1[CH]CN(CO)C(=O)C1 + [H] | 101.2 |
| methoxy | COC1CCN(CO)C(=O)C1 | COC1[CH]CN(CO)C(=O)C1 + [H] | 101.3 |
| hydroxy | O=C1CC(O)CCN1CO | O=C1CC(O)[CH]CN1CO + [H] | 101.4 |

**Deprotonation enthalpy**

| substituent | molecule | product | deprotonation enthalpy (kcal/mol) |
| --- | --- | --- | --- |
| nitro | CON1CCC([N+](=O)[O-])CC1=O | CON1CCC([N+](=O)[O-])[CH-]C1=O | 351.5 |
| methylsulfonyl | CON1CCC(S(C)(=O)=O)CC1=O | CON1CCC(S(C)(=O)=O)[CH-]C1=O | 352.0 |
| carboxy | CON1CCC(C(=O)O)CC1=O | CON1CCC(C(=O)O)[CH-]C1=O | 356.0 |
| cyano | CON1CCC(C#N)CC1=O | CON1CCC(C#N)[CH-]C1=O | 357.4 |
| fluoro | CON1CCC(F)CC1=O | CON1CCC(F)[CH-]C1=O | 357.8 |
| carbamoyl | CON1CCC(C(N)=O)CC1=O | CON1CCC(C(N)=O)[CH-]C1=O | 357.9 |
| acetoxy | CON1CCC(OC(C)=O)CC1=O | CON1CCC(OC(C)=O)[CH-]C1=O | 358.5 |
| hydroxy | CON1CCC(O)CC1=O | CON1CCC(O)[CH-]C1=O | 359.8 |
| trifluoromethyl | CON1CCC(C(F)(F)F)CC1=O | CON1CCC(C(F)(F)F)[CH-]C1=O | 360.0 |
| formyl | CON1CCC(C=O)CC1=O | CON1CCC(C=O)[CH-]C1=O | 360.1 |
| mercapto | CON1CCC(S)CC1=O | CON1CCC(S)[CH-]C1=O | 360.1 |
| acetamido | CON1CCC(NC(C)=O)CC1=O | CON1CCC(NC(C)=O)[CH-]C1=O | 360.9 |
| methylthio | CON1CCC(SC)CC1=O | CON1CCC(SC)[CH-]C1=O | 361.3 |
| hydroxymethyl | CON1CCC(CO)CC1=O | CON1CCC(CO)[CH-]C1=O | 361.5 |
| acetyl | CON1CCC(C(C)=O)CC1=O | CON1CCC(C(C)=O)[CH-]C1=O | 361.9 |
| methoxy | COC1CCN(OC)C(=O)C1 | COC1[CH-]C(=O)N(OC)CC1 | 362.7 |
| methoxycarbonyl | COC(=O)C1CCN(OC)C(=O)C1 | COC(=O)C1[CH-]C(=O)N(OC)CC1 | 363.9 |
| phenyl | CON1CCC(c2ccccc2)CC1=O | CON1CCC(c2ccccc2)[CH-]C1=O | 365.0 |
| dimethylamino | CON1CCC(N(C)C)CC1=O | CON1CCC(N(C)C)[CH-]C1=O | 365.9 |
| aminomethyl | CON1CCC(CN)CC1=O | CON1CCC(CN)[CH-]C1=O | 366.0 |
| ethynyl | C#CC1CCN(OC)C(=O)C1 | C#CC1[CH-]C(=O)N(OC)CC1 | 366.1 |
| amino | CON1CCC(N)CC1=O | CON1CCC(N)[CH-]C1=O | 366.3 |
| vinyl | C=CC1CCN(OC)C(=O)C1 | C=CC1[CH-]C(=O)N(OC)CC1 | 366.6 |
| benzyl | CON1CCC(Cc2ccccc2)CC1=O | CON1CCC(Cc2ccccc2)[CH-]C1=O | 366.9 |
| isopropyl | CON1CCC(C(C)C)CC1=O | CON1CCC(C(C)C)[CH-]C1=O | 368.5 |
| cyclopropyl | CON1CCC(C2CC2)CC1=O | CON1CCC(C2CC2)[CH-]C1=O | 368.7 |
| methyl | CON1CCC(C)CC1=O | CON1CCC(C)[CH-]C1=O | 369.5 |
| ethyl | CCC1CCN(OC)C(=O)C1 | CCC1[CH-]C(=O)N(OC)CC1 | 369.8 |
| tert-butyl | CON1CCC(C(C)(C)C)CC1=O | CON1CCC(C(C)(C)C)[CH-]C1=O | 371.0 |
| H | CON1CCCCC1=O | CON1CCC[CH-]C1=O | 373.8 |